## Acidities of O=C(O)CNB(O)O, computed (isolated molecules, 298.15 K, ±0.5 kcal/mol)

ion formed: atom, deprotonation enthalpy (kcal/mol)
- O=C([O-])CNB(O)O: O, 331.1
- O=C(O)CNB([O-])O: O, 348.4
- O=C(O)[CH-]NB(O)O: C, 360.0
- O=C(O)C[N-]B(O)O: N, 370.9